Calculated isomers (isolated molecules, 298.15 K):

C8H11N3O (±0.2 kcal/mol)

isomer	ΔH relative to the lowest isomer listed (kcal/mol)
CN(C)c1ccnc(/C=N\O)c1	0.0
CN(C)c1ccnc(/C=N/O)c1	0.0

C14H10N2O2 (±0.8 kcal/mol)

isomer	ΔH relative to the lowest isomer listed (kcal/mol)
c1ccc(Oc2nccc(-c3ccco3)n2)cc1	0.0
O=[N+]([O-])c1ccc2c(-c3ccccc3)c[nH]c2c1	34.2
N#CCc1ccc(-c2ccc([N+](=O)[O-])cc2)cc1	44.1
O=[N+]([O-])c1cc2cccc(-c3ccccc3)c2[nH]1	35.8

C16H28N2O (±0.3 kcal/mol)

isomer	ΔH relative to the lowest isomer listed (kcal/mol)
O=C(N[C@H]1C[C@H]2CCCC[C@@H]2CCCN1)C1CCC1	1.7
O=C(N[C@H]1C[C@@H]2CCCC[C@@H]2CCCN1)C1CCC1	0.8
O=C(N[C@H]1C[C@H]2CCCC[C@H]2CCCN1)C1CCC1	0.0
O=C(N[C@H]1C[C@@H]2CCCC[C@H]2CCCN1)C1CCC1	1.7

C10H16N2O3 (±0.7 kcal/mol)

isomer	ΔH relative to the lowest isomer listed (kcal/mol)
CC(=O)N[C@H]1C(=O)NC(=O)[C@@H]1C(C)(C)C	0.0
C#C[C@H](O[C@H]1CN[C@H](O)C1)[C@@]1(OC)CN1	132.3
CO[C@]1(OCCN)CCCc2nocc21	86.1
C=C(C(=O)OC)[C@H]1CC[C@H](/C=N/O)CN1	86.4

C8H15N3O3 (±0.2 kcal/mol)

isomer	ΔH relative to the lowest isomer listed (kcal/mol)
COC(=O)[C@H]1C[C@H](N)N[C@@H](/C=N\O)C1	1.9
COC(=O)[C@H]1C[C@H](N)N[C@@H](/C=N/O)C1	0.6
COC(=O)[C@H]1C[C@@H](N)N[C@H](/C=N/O)C1	1.0
COC(=O)[C@H]1C[C@H](/C=N/O)N[C@H](N)C1	0.0

C9H11NO2 (±0.5 kcal/mol)

isomer	ΔH relative to the lowest isomer listed (kcal/mol)
NC/C=C/[C@H](C=O)c1ccco1	6.2
CC#C[C@H](C=O)/C=C\NC(C)=O	8.7
NC[C@H](C=O)/C=C/c1ccco1	0.0

C8H15N3O2 (±0.6 kcal/mol)

isomer	ΔH relative to the lowest isomer listed (kcal/mol)
CC(=O)N[C@H]1CCCCN1C(N)=O	0.0
N#C[C@@]1([C@H](N)CCO)C[C@H](NO)C1	93.5
COC(=O)[C@]12NCC[C@H]1CN[C@H]2N	35.1
NC(=O)[C@]12CNCCC[C@H]1OCN2	33.8
CCOc1cnn(CCO)c1CN	64.0
CC(=O)N[C@]1(/C=N/O)CCCNC1	63.1

C11H8N2O (±0.6 kcal/mol)

isomer	ΔH relative to the lowest isomer listed (kcal/mol)
N#Cc1ccc2ccc(CO)cc2n1	5.6
C#Cc1ccc2nc(C(C)=O)[nH]c2c1	23.5
COc1ccc2ccc(C#N)nc2c1	10.2
N#Cc1ccc2ccc(CO)nc2c1	0.0